Isomers of C8H9FN4 (computed, isolated molecules, 298.15 K, ±0.6 kcal/mol)

isomer: enthalpy above the lowest of these (kcal/mol)
C#C[C@]1(N(C)c2nnc[nH]2)C[C@@H]1F: 47.7
N[C@H]1C[C@@H]1/C=N/c1nccnc1F: 0.0